Calculated isomers of C13H13Cl (gas phase, 298.15 K, ±0.2 kcal/mol)

{"isomer": "C/C=C/C=C/C=C/c1ccc(Cl)cc1", "delta_h_relative_to_the_lowest_isomer_listed_kcal_per_mol": 0.0}
{"isomer": "C/C=C/C=C\\C=C\\c1ccc(Cl)cc1", "delta_h_relative_to_the_lowest_isomer_listed_kcal_per_mol": 1.4}
{"isomer": "C/C=C/C=C/C=C\\c1ccc(Cl)cc1", "delta_h_relative_to_the_lowest_isomer_listed_kcal_per_mol": 2.3}
{"isomer": "C/C=C/C=C\\C=C/c1ccc(Cl)cc1", "delta_h_relative_to_the_lowest_isomer_listed_kcal_per_mol": 3.9}